# Geometry, computed (isolated molecules, Å, at the energy minimum)

## O[C@@H](C1CCCCC1)[C@@H]1CC[C@@H]2CCC[C@@H](F)[C@H]2C1, C17H29FO

48
O[C@@H](C1CCCCC1)[C@@H]1CC[C@@H]2CCC[C@@H](F)[C@H]2C1 C17H29FO
H 2.259 -1.890 -2.272
C 0.433 0.213 -0.941
H 3.570 -0.769 -1.975
C 2.288 -2.424 2.341
H -4.578 1.726 -0.058
H 1.202 0.087 -2.949
C 1.603 0.155 -1.938
H -0.296 -1.735 -1.461
H -4.714 3.323 -0.772
H -2.371 0.423 -0.328
H -2.333 3.242 -1.461
C -0.005 -1.198 -0.554
H -0.701 1.255 1.292
H -1.729 -0.293 -2.470
C -4.021 2.642 -0.276
H -0.880 -1.168 0.097
H 4.530 -1.997 0.324
C 3.568 -2.486 0.164
H -0.276 2.013 -1.839
C -0.706 1.060 -1.515
H 2.082 -2.936 3.280
C -1.850 1.366 -0.546
H -4.356 3.460 1.700
H -3.027 4.197 0.820
H -2.147 2.748 2.626
H -3.048 1.384 1.991
C -1.366 1.951 0.782
C -3.521 3.244 1.031
H 0.167 -2.711 1.923
C 2.519 -1.434 -0.209
C -2.856 2.315 -1.202
C 0.982 -2.035 1.654
C 3.160 -3.276 1.422
H 2.812 -1.499 2.588
H 2.153 1.096 -1.875
H 2.608 -4.174 1.138
C -2.530 2.304 1.705
C 1.130 -1.972 0.140
H 2.695 -0.539 0.398
H 0.781 0.711 -0.035
H 1.092 -3.011 -0.205
H 4.043 -3.619 1.958
H -3.214 1.886 -2.137
C 2.553 -1.023 -1.671
H 3.701 -3.174 -0.675
O -1.216 0.479 -2.718
H -0.785 2.858 0.572
F 0.595 -0.774 2.138

Rotational constants (GHz): 0.710, 0.209, 0.174

## O[C@@H](C1CCCCC1)[C@@H]1CC[C@@H]2CCC[C@H](F)[C@H]2C1, C17H29FO

48
O[C@@H](C1CCCCC1)[C@@H]1CC[C@@H]2CCC[C@H](F)[C@H]2C1 C17H29FO
C 4.076 -2.026 0.341
H -0.877 0.466 1.935
C -0.019 0.758 -0.794
C -1.314 0.268 -0.135
H 0.938 -1.509 -3.279
H -2.432 2.855 -0.601
H 2.800 -0.722 -1.900
H -1.564 2.733 2.322
C -3.010 0.516 1.729
H -0.164 1.836 -0.908
H 1.169 -1.549 0.505
H 4.735 -1.662 -0.451
H -4.123 0.854 -0.090
C -1.607 0.894 1.236
H 0.007 -1.907 -1.842
H 3.669 0.065 0.696
H -0.465 2.729 0.962
H -2.121 0.521 -0.827
H 4.705 -2.287 1.191
H 2.021 1.229 -0.394
H 0.875 0.867 -2.737
H -0.896 -1.419 0.747
H -3.090 0.808 2.780
C -3.929 2.732 0.944
C 3.272 -3.211 -0.169
C -2.537 3.121 0.455
H 3.163 -2.975 -2.315
F 2.840 -1.055 2.126
H -2.404 4.203 0.518
H -5.086 0.958 1.365
H 1.117 0.876 1.062
C -4.114 1.218 0.941
C 3.154 -0.895 0.767
C 0.183 0.202 -2.210
H 2.567 -3.517 0.605
O -1.393 -1.156 -0.032
H -4.695 3.210 0.331
H 3.919 -4.068 -0.357
C 1.259 0.562 0.025
C 2.520 -2.820 -1.446
C 0.746 -1.214 -2.244
H -0.763 0.239 -2.756
H -4.059 3.105 1.964
H 1.658 -3.479 -1.578
C 1.839 -0.852 -0.007
C -1.461 2.419 1.279
C 2.033 -1.358 -1.437
H -3.145 -0.564 1.683

Rotational constants (GHz): 0.779, 0.198, 0.185

## O[C@@H](C1CCCCC1)[C@@H]1CC[C@H]2CCC[C@@H](F)[C@@H]2C1, C17H29FO

48
O[C@@H](C1CCCCC1)[C@@H]1CC[C@H]2CCC[C@@H](F)[C@@H]2C1 C17H29FO
H 1.151 -0.521 -2.444
C 3.148 -2.189 -3.293
C -0.556 -2.111 -1.017
C 0.120 0.902 1.358
H 3.604 -1.815 -1.222
C -2.966 3.632 2.547
H 0.692 0.361 2.119
C 1.566 -0.222 -0.357
H -1.084 -3.054 -0.859
C -2.213 1.852 0.930
C -1.174 2.001 3.242
C -3.406 2.458 1.658
F 3.706 -0.124 -2.289
H -1.693 2.647 0.383
C 0.129 0.063 0.079
C -0.638 -1.249 0.238
H -1.705 0.209 2.189
H -0.219 -1.802 1.086
H 4.195 -2.356 -3.545
H 2.108 0.710 -0.500
C -1.270 1.179 1.936
H 2.456 -4.104 -4.003
H 0.439 -4.199 -2.518
H 0.444 2.596 0.453
H 2.695 -1.630 -4.116
O 0.852 2.113 1.175
H 1.373 -2.935 -0.615
H -1.362 4.033 3.945
H 2.074 -0.762 0.452
H -4.170 2.784 0.952
H -3.063 4.569 1.996
H 0.439 -2.744 -3.503
H -0.358 0.649 -0.713
C -1.517 3.469 3.025
H -1.861 1.586 3.984
H -1.065 -1.599 -1.841
C 3.061 -1.339 -2.046
C 1.631 -1.069 -1.622
C 2.408 -3.508 -3.092
H -3.863 1.678 2.272
C 0.961 -3.254 -2.687
H -2.543 1.128 0.183
C 0.882 -2.391 -1.434
H -0.827 3.884 2.290
H 2.904 -4.088 -2.308
H -0.169 1.909 3.655
H -1.685 -1.057 0.474
H -3.634 3.706 3.406

Rotational constants (GHz): 0.917, 0.161, 0.146

## O[C@@H](C1CCCCC1)[C@@H]1CCCNC1, C12H23NO

37
O[C@@H](C1CCCCC1)[C@@H]1CCCNC1 C12H23NO
H -1.709 0.747 1.693
N -0.432 1.813 2.615
C -0.767 0.603 -1.824
H -0.809 -2.477 -3.115
H 1.281 1.719 3.871
C -0.774 -0.674 -0.989
C 0.597 0.356 0.936
H -0.910 1.210 -3.893
H 0.183 1.131 -1.684
C 0.584 -0.253 3.385
H 1.266 0.401 0.074
C 0.320 1.207 3.712
H 0.006 -0.908 -4.845
H 1.123 -0.192 -3.696
H -0.372 -0.777 3.313
H -1.917 -0.163 -3.470
C -0.934 0.290 -3.308
H 0.255 -2.569 -0.888
C 0.145 -0.675 -3.789
H 1.504 -1.406 1.797
O -1.890 0.244 0.882
H 1.292 2.316 1.469
C 1.341 -0.361 2.066
H 1.153 -0.718 4.192
C 0.299 -1.647 -1.472
H -0.654 -1.394 1.004
H -0.265 1.301 4.626
H -0.685 2.763 2.850
H -1.749 -1.155 -1.137
C -0.687 -0.411 0.513
H -0.256 2.318 0.602
H 0.932 -2.627 -3.291
H -1.561 1.264 -1.477
H 2.329 0.095 2.187
H 1.293 -1.216 -1.308
C 0.328 1.798 1.361
C 0.140 -1.954 -2.959

Rotational constants (GHz): 1.559, 0.371, 0.344

## O[C@@H](C1CCCCC1)[C@H]1CCCNC1, C12H23NO

37
O[C@@H](C1CCCCC1)[C@H]1CCCNC1 C12H23NO
N 1.003 0.290 3.797
H -1.059 0.527 -3.722
O -1.363 1.691 0.641
H -2.725 -0.491 -1.379
H 0.588 -0.881 1.343
C -0.671 0.017 -0.995
H -1.709 -0.338 0.842
H -1.949 -2.313 -3.062
H 1.162 2.084 0.989
H -0.455 1.480 2.932
H 1.283 -0.684 3.819
C 0.084 -1.750 -2.651
C -1.960 0.168 -1.807
C 1.479 1.038 0.999
H 1.814 0.795 -0.011
C -0.922 0.342 0.480
H 2.957 0.922 4.130
C -0.103 -1.391 -1.180
C 0.285 0.170 1.396
H -2.192 1.794 0.174
H -2.704 -0.076 -3.817
C -0.097 0.453 2.852
H 0.853 -1.483 -0.663
H 1.857 2.152 3.523
H -0.917 -0.201 3.156
H 0.464 -2.768 -2.738
H -0.785 -2.112 -0.715
C -1.762 -0.183 -3.278
H -1.049 -1.824 -4.489
H 0.055 0.742 -1.377
H 0.843 -1.091 -3.084
H -2.337 1.191 -1.736
C 2.153 1.104 3.417
H 3.014 -0.165 1.915
C 2.627 0.857 1.988
H 3.451 1.530 1.744
C -1.212 -1.594 -3.435

Rotational constants (GHz): 1.510, 0.338, 0.309

## O[C@@H](C1CCCCC1)[C@@H]1CCCSC1, C12H22OS

36
O[C@@H](C1CCCCC1)[C@@H]1CCCSC1 C12H22OS
H 1.989 -0.808 -2.317
C -0.625 -0.693 3.864
C -0.725 -0.972 1.359
H 1.713 -0.248 2.445
C 0.935 0.270 -0.102
H -0.526 1.441 3.645
C -1.522 -0.948 2.660
C 0.491 -0.662 -3.857
C 1.144 -0.163 -2.572
H -0.267 1.256 -4.501
H 1.718 -0.488 0.048
H -1.681 0.862 -0.830
H 0.100 -1.670 -3.705
H 0.072 -1.530 3.977
O 1.543 1.557 -0.215
H 1.525 1.488 2.248
H -2.064 -1.888 2.778
H -1.406 -1.132 0.522
C 0.974 0.560 2.385
H -0.224 -1.112 -1.245
C 0.182 -0.106 -1.385
H 2.221 1.512 -0.891
H 1.242 -0.717 -4.649
H -0.607 1.154 1.076
H -0.036 -1.825 1.373
H 1.547 0.838 -2.762
H -1.102 -0.119 -5.224
C -0.641 0.248 -4.307
C 0.168 0.595 3.677
H -2.274 -0.155 2.601
C 0.086 0.309 1.164
H 0.831 0.763 4.527
H -1.220 -0.648 4.778
S -1.970 0.336 -3.090
C -0.980 0.841 -1.664
H -0.611 1.856 -1.812

Rotational constants (GHz): 1.248, 0.305, 0.272